Bond lengths and angles (calculated, gas phase, atoms numbered as in the SMILES, hydrogens last)

O[C@H]1CCC=C[C@H]1[SiH3]

bond	length (Å)
O1-C2	1.425
C2-C3	1.519
C3-C4	1.525
C4-C5	1.501
C5=C6	1.336
C6-C7	1.501
C7-Si8	1.894
C7-C2	1.523

angle	value (degrees)
O1-C2-C3	111.7
O1-C2-C7	106.7
C3-C2-C7	111.3
C2-C3-C4	110.8
C3-C4-C5	111.2
C4-C5-C6	123.1
C5-C6-C7	124.1
C6-C7-Si8	110.5
C6-C7-C2	111.3
Si8-C7-C2	112.9

O[C@H]1CCC=C[C@@H]1[SiH3]

bond	length (Å)
O1-C2	1.425
C2-C3	1.525
C3-C4	1.526
C4-C5	1.501
C5=C6	1.338
C6-C7	1.503
C7-Si8	1.884
C7-C2	1.530

angle	value (degrees)
O1-C2-C3	110.8
O1-C2-C7	110.8
C3-C2-C7	110.6
C2-C3-C4	111.1
C3-C4-C5	112.2
C4-C5-C6	123.4
C5-C6-C7	123.6
C6-C7-Si8	110.3
C6-C7-C2	110.9
Si8-C7-C2	114.0

O[C@H]1CCC=C[C@H]1c1ccc(Cl)cc1

bond	length (Å)
O1-C2	1.416
C2-C3	1.518
C3-C4	1.526
C4-C5	1.501
C5=C6	1.335
C6-C7	1.504
C7-C8	1.516
C8:C9	1.396
C9:C10	1.390
C10:C11	1.387
C11-Cl12	1.732
C11:C13	1.388
C13:C14	1.390
C7-C2	1.542
C14:C8	1.397

angle	value (degrees)
O1-C2-C3	112.4
O1-C2-C7	112.3
C3-C2-C7	111.0
C2-C3-C4	110.3
C3-C4-C5	111.9
C4-C5-C6	123.7
C5-C6-C7	123.7
C6-C7-C8	112.5
C6-C7-C2	109.9
C8-C7-C2	112.0
C7-C8-C9	122.1
C7-C8-C14	119.7
C9-C8-C14	118.2
C8-C9-C10	121.2

O[C@H]1CCC=C[C@@H]1c1ccc(Cl)cc1

bond	length (Å)
O1-C2	1.417
C2-C3	1.513
C3-C4	1.525
C4-C5	1.501
C5=C6	1.335
C6-C7	1.508
C7-C8	1.509
C8:C9	1.397
C9:C10	1.388
C10:C11	1.390
C11-Cl12	1.732
C11:C13	1.386
C13:C14	1.392
C7-C2	1.533
C14:C8	1.394

angle	value (degrees)
O1-C2-C3	107.8
O1-C2-C7	111.5
C3-C2-C7	110.3
C2-C3-C4	110.5
C3-C4-C5	111.9
C4-C5-C6	123.5
C5-C6-C7	123.3
C6-C7-C8	112.5
C6-C7-C2	110.0
C8-C7-C2	110.5
C7-C8-C9	120.8
C7-C8-C14	120.8
C9-C8-C14	118.4
C8-C9-C10	121.1